## Bonds broken and formed, computed (isolated molecules, 298.15 K, bond dissociation enthalpies in kJ/mol, from a machine-learned potential, ±3 kJ/mol)

Cc1ccc(-c2ccc(Cl)cc2)s1 + ClCl → Cl + Cc1sc(-c2ccc(Cl)cc2)cc1Cl: ΔH -119 kJ/mol
  broken: H-C in Cc1ccc(-c2ccc(Cl)cc2)s1 483, Cl-Cl in ClCl 242
  formed: H-Cl in Cl 431, C-Cl in Cc1sc(-c2ccc(Cl)cc2)cc1Cl 413